Heats of reaction, computed (gas phase, 298.15 K, from a machine-learned potential, ±0.5 kcal/mol)

| reaction | type | reaction enthalpy (kcal/mol) |
| --- | --- | --- |
| FCBCOC(F)(F)F + chlorine (ClCl) -> FC(Cl)BCOC(F)(F)F + hydrogen chloride (Cl) | chlorination of a saturated carbon | -30.3 |
| FCBCOC(F)(F)F + chlorine (ClCl) -> FCBC(Cl)OC(F)(F)F + hydrogen chloride (Cl) | chlorination of a saturated carbon | -28.4 |
| N#CCBCCO + chlorine (ClCl) -> N#CCBCC(O)Cl + hydrogen chloride (Cl) | chlorination of a saturated carbon | -33.7 |
| N#CCBCCO + methane (C) -> CCBCC#N + methanol (CO) | exchange of groups with methane | 6.4 |
| N#CCBCCO + chlorine (ClCl) -> N#CCBC(Cl)CO + hydrogen chloride (Cl) | chlorination of a saturated carbon | -27.7 |
| N#CCBCCO + methane (C) -> CBCCO + acetonitrile (CC#N) | exchange of groups with methane | 2.5 |
| N#CCBCCO + water (O) -> NC(=O)CBCCO | addition of water to the C≡N bond | -15.2 |
| N#CCBCCO -> N#CCBCC=O + hydrogen ([H][H]) | loss of hydrogen from the alcohol | 17.5 |
| N#CCBCCO -> C=CBCC#N + water (O) | loss of water | 5.8 |
| N#CCBCN + water (O) -> NCBCC(N)=O | addition of water to the C≡N bond | -16.6 |
| N#CCBCN + methane (C) -> hydrogen cyanide (C#N) + CCBCN | exchange of groups with methane | 12.3 |
| N#CCBCN + methane (C) -> CBCN + acetonitrile (CC#N) | exchange of groups with methane | 1.8 |
| N#CCBCN + chlorine (ClCl) -> N#CC(Cl)BCN + hydrogen chloride (Cl) | chlorination of a saturated carbon | -21.8 |
| N#CCCBC1CO1 + water (O) -> N#CCCBC(O)CO | opening of the epoxide with water | -20.0 |
| N#CCCBC1CO1 + methane (C) -> CBC1CO1 + CCC#N | exchange of groups with methane | 1.0 |
| N#CCCBC1CO1 + methane (C) -> hydrogen cyanide (C#N) + CCCBC1CO1 | exchange of groups with methane | 10.8 |
| N#CCCBC1CO1 + chlorine (ClCl) -> N#CCCBC1(Cl)CO1 + hydrogen chloride (Cl) | chlorination of a saturated carbon | -29.4 |
| N#CCCBC1CO1 + water (O) -> NC(=O)CCBC1CO1 | addition of water to the C≡N bond | -15.5 |
| N#CCCBC1CO1 + chlorine (ClCl) -> N#CC(Cl)CBC1CO1 + hydrogen chloride (Cl) | chlorination of a saturated carbon | -24.5 |
| NBCBr + chlorine (ClCl) -> NBC(Cl)Br + hydrogen chloride (Cl) | chlorination of a saturated carbon | -25.4 |
| NBCBr + hydrogen chloride (Cl) -> NBCCl + hydrogen bromide (Br) | exchange of bromine for chlorine | 2.7 |
| NBCBr + ammonia (N) -> NBCN + hydrogen bromide (Br) | exchange of bromine for amino | 8.3 |
| NC(=O)CBCCl + methane (C) -> CCBCCl + formamide (NC=O) | exchange of groups with methane | 10.7 |
| NC(=O)CBCCl + chlorine (ClCl) -> NC(=O)CBC(Cl)Cl + hydrogen chloride (Cl) | chlorination of a saturated carbon | -27.2 |
| NC(=O)CBCCl + water (O) -> ammonia (N) + O=C(O)CBCCl | hydrolysis of the C(=O)-N bond | 0.9 |
| NC(=O)CBCCl + chlorine (ClCl) -> NC(=O)C(Cl)BCCl + hydrogen chloride (Cl) | chlorination of a saturated carbon | -27.2 |
| NC(=O)CBCCl + water (O) -> NC(=O)CBCO + hydrogen chloride (Cl) | exchange of chlorine for hydroxyl | 6.1 |